## Calculated geometry and vibrations (gas phase, Å, at the energy minimum)

### NCC(=O)OC(=O)CCl, C4H6ClNO3

15
NCC(=O)OC(=O)CCl C4H6ClNO3
N 1.813 0.256 2.206
C 0.438 0.173 1.783
C 0.227 -0.369 0.390
O 1.077 -0.710 -0.379
O -1.116 -0.465 0.119
C -1.540 -0.614 -1.186
O -2.448 -1.344 -1.429
C -0.868 0.236 -2.241
Cl -0.537 1.886 -1.676
H 2.341 0.827 1.559
H 2.241 -0.659 2.186
H -0.027 1.159 1.813
H -0.134 -0.452 2.469
H 0.076 -0.215 -2.526
H -1.541 0.292 -3.088

Vibrational wavenumbers, cm⁻¹: 43, 62, 81, 91, 175, 209, 240, 292, 356, 444, 514, 543, 653, 716, 788, 840, 887, 917, 931, 978, 1142, 1155, 1182, 1196, 1249, 1303, 1394, 1396, 1461, 1464, 1681, 1827, 1850, 3063, 3107, 3119, 3191, 3518, 3597
Zero-point energy: 68.1 kcal/mol
Entropy at 298.15 K (vibrations below 60 cm^-1 counted as 60): 417.6 J/(mol K)
Rotational constants (GHz): 1.959, 0.978, 0.760

### CCOC(=O)C(O)O, C4H8O4

16
CCOC(=O)C(O)O C4H8O4
C 1.371 2.303 -0.506
C 0.516 1.157 -0.977
O 0.109 0.417 0.195
C -0.620 -0.661 -0.043
O -0.984 -1.033 -1.135
C -0.926 -1.456 1.225
O -2.082 -2.192 1.019
O 0.187 -2.257 1.530
H 0.811 2.956 0.159
H 2.247 1.935 0.024
H 1.703 2.884 -1.363
H -0.379 1.494 -1.497
H 1.057 0.482 -1.637
H -1.058 -0.797 2.077
H -2.185 -2.284 0.063
H 0.236 -2.949 0.865

Vibrational wavenumbers, cm⁻¹: 36, 74, 116, 155, 240, 271, 314, 334, 352, 426, 502, 585, 726, 811, 824, 897, 943, 1057, 1076, 1126, 1149, 1188, 1256, 1275, 1308, 1351, 1405, 1432, 1437, 1493, 1496, 1508, 1527, 1780, 3056, 3074, 3119, 3135, 3137, 3148, 3736, 3811
Zero-point energy: 81.0 kcal/mol
Entropy at 298.15 K (vibrations below 60 cm^-1 counted as 60): 392.1 J/(mol K)
Rotational constants (GHz): 4.501, 1.105, 0.982

### NC(=O)CC(=O)CCC(=O)O, C6H9NO4

20
NC(=O)CC(=O)CCC(=O)O C6H9NO4
N 0.521 -1.887 2.577
C 1.188 -2.263 1.463
O 2.014 -3.156 1.438
C 0.795 -1.555 0.174
C 0.403 -0.098 0.226
O -0.073 0.436 1.206
C 0.627 0.679 -1.053
C -0.231 1.924 -1.118
C -1.687 1.558 -1.210
O -2.116 0.437 -1.307
O -2.480 2.644 -1.184
H 0.028 -1.009 2.570
H 0.822 -2.294 3.444
H 1.605 -1.705 -0.536
H -0.076 -2.075 -0.237
H 1.689 0.940 -1.085
H 0.437 0.024 -1.902
H 0.018 2.536 -1.985
H -0.096 2.545 -0.235
H -3.388 2.321 -1.246

Vibrational wavenumbers, cm⁻¹: 15, 40, 52, 75, 95, 179, 264, 298, 313, 379, 444, 474, 488, 509, 545, 582, 625, 645, 694, 715, 792, 858, 880, 896, 986, 1004, 1050, 1109, 1150, 1162, 1193, 1232, 1266, 1323, 1348, 1386, 1407, 1434, 1440, 1455, 1462, 1623, 1763, 1772, 1813, 3038, 3048, 3077, 3104, 3120, 3127, 3549, 3703, 3772
Zero-point energy: 98.3 kcal/mol
Entropy at 298.15 K (vibrations below 60 cm^-1 counted as 60): 448.2 J/(mol K)
Rotational constants (GHz): 2.886, 0.485, 0.470